Computed reaction enthalpies from bond strengths (gas phase, 298.15 K, bond dissociation enthalpies in kJ/mol, ±2 kJ/mol)

CCOc1cnco1 + O → Oc1cnco1 + CCO; broken C-O in CCOc1cnco1 460, O-H in O 496; formed C-O in Oc1cnco1 494, O-H in CCO 439; ΔH 956 - 933 = 23 kJ/mol

CCc1ccc(SC)nn1 + Cl → CCc1nnc(SC)cc1Cl + [H][H]; broken C-H in CCc1ccc(SC)nn1 464, Cl-H in Cl 431; formed C-Cl in CCc1nnc(SC)cc1Cl 395, H-H in [H][H] 435; ΔH 895 - 830 = 65 kJ/mol